Bond strengths (computed, gas phase, 298.15 K, ±0.4 kcal/mol)

CN=NCN

bond: radicals formed; bond dissociation enthalpy (kcal/mol)
- N-H: CN=NC[NH] + [H] (hydrogen atom); 100.9
- C-H: [CH2]N=NCN + [H] (hydrogen atom); 88.7
- C-N: [CH2]N=NC + [NH2] (amino radical); 76.4
- C-H: CN=N[CH]N + [H] (hydrogen atom); 72.4
- C-N: [CH3] (methyl radical) + [N]=NCN; 52.3
- C-N: CN=[N] + [CH2]N; 49.3

O=C(CCl)CCl

- C-H: O=C([CH]Cl)CCl + [H] (hydrogen atom); 90.0
- C-C: O=[C]CCl + [CH2]Cl; 79.3
- C-Cl: [CH2]C(=O)CCl + [Cl] (chlorine atom); 74.8